Proton affinities of CN=NCC(=O)O (computed, isolated molecules, 298.15 K, from a machine-learned potential, ±0.4 kcal/mol)

ion formed: atom | proton affinity (kcal/mol)
CN=NCC(O)=[OH+]: O | 196.7